**Computed reaction thermochemistry (isolated molecules, 298.15 K, ±0.5 to 1 kcal/mol)**

{"reaction": "C=CC(CC(=O)O)OCC=Cc1ccco1 + BrBr ⇌ C=CC(CC(=O)O)OCC(Br)C(Br)c1ccco1", "reaction_enthalpy_kcal_per_mol": -24.1}
{"reaction": "C=CC(CC(=O)O)OCC=Cc1ccco1 + C ⇌ C=CC + O=C(O)CCOCC=Cc1ccco1", "reaction_enthalpy_kcal_per_mol": 4.2}
{"reaction": "C=CC(CC(=O)O)OCC=Cc1ccco1 ⇌ C=CC(C)OCC=Cc1ccco1 + O=C=O", "reaction_enthalpy_kcal_per_mol": -6.2}
{"reaction": "C=CC(CC(=O)O)OCC=Cc1ccco1 + Br ⇌ CC(Br)C(CC(=O)O)OCC=Cc1ccco1", "reaction_enthalpy_kcal_per_mol": -20.8}
{"reaction": "C=CC(CC(=O)O)OCC=Cc1ccco1 + C=CC=C ⇌ O=C(O)CC(OCC=Cc1ccco1)C1CC=CCC1", "reaction_enthalpy_kcal_per_mol": -38.3}
{"reaction": "C=CC(CC(=O)O)OCC=Cc1ccco1 + O[N+](=O)[O-] ⇌ C=CC(CC(=O)O)OCC=Cc1ccc([N+](=O)[O-])o1 + O", "reaction_enthalpy_kcal_per_mol": -25.3}
{"reaction": "C=CC(CC(=O)O)OCC=Cc1ccco1 + Cl ⇌ CC(Cl)C(CC(=O)O)OCC=Cc1ccco1", "reaction_enthalpy_kcal_per_mol": -16.0}
{"reaction": "C=CC(CC(=O)O)OCC=Cc1ccco1 + ClCl ⇌ C=CC(CC(=O)O)OCC=Cc1ccc(Cl)o1 + Cl", "reaction_enthalpy_kcal_per_mol": -26.2}
{"reaction": "O=C(Cl)C1CO1 + C ⇌ CC1CO1 + O=CCl", "reaction_enthalpy_kcal_per_mol": 5.6}
{"reaction": "O=C(Cl)C1CO1 + ClCl ⇌ O=C(Cl)C1OC1Cl + Cl", "reaction_enthalpy_kcal_per_mol": -28.8}
{"reaction": "O=C(Cl)C1CO1 + O ⇌ O=C(Cl)C(O)CO", "reaction_enthalpy_kcal_per_mol": -25.4}
{"reaction": "O=C(Cl)C1CO1 + ClCl ⇌ O=C(Cl)C1(Cl)CO1 + Cl", "reaction_enthalpy_kcal_per_mol": -25.7}
{"reaction": "O=C(Cl)C1CO1 + O ⇌ O=C(O)C1CO1 + Cl", "reaction_enthalpy_kcal_per_mol": -10.0}
{"reaction": "C#CCC=NC(=O)CCF + ClCl ⇌ C#CC(Cl)C=NC(=O)CCF + Cl", "reaction_enthalpy_kcal_per_mol": -24.3}
{"reaction": "C#CCC=NC(=O)CCF + [H][H] ⇌ C#CCCNC(=O)CCF", "reaction_enthalpy_kcal_per_mol": -35.8}
{"reaction": "C#CCC=NC(=O)CCF + ClCl ⇌ C#CCC=NC(=O)CC(F)Cl + Cl", "reaction_enthalpy_kcal_per_mol": -30.5}
{"reaction": "C#CCC=NC(=O)CCF + C ⇌ C#CCC=NC(C)=O + CCF", "reaction_enthalpy_kcal_per_mol": 1.3}
{"reaction": "C#CCC=NC(=O)CCF + C ⇌ C#CCC=NC=O + CCCF", "reaction_enthalpy_kcal_per_mol": 9.4}
{"reaction": "C#CCC=NC(=O)CCF + [H][H] ⇌ C=CCC=NC(=O)CCF", "reaction_enthalpy_kcal_per_mol": -40.9}